## Geometry, computed (isolated molecules, Å, at the energy minimum)

18
C6H10OS
C 1.582 0.159 0.062
H 1.917 -0.288 -0.871
C 0.088 0.437 0.039
O -0.226 1.228 -1.097
H -1.378 1.156 1.529
H 0.218 -1.489 1.759
C -0.435 0.619 1.488
H -1.537 -1.318 2.004
C -0.844 -0.740 -0.051
H -1.070 0.622 -2.853
C -0.672 -0.937 1.472
S -0.479 -1.462 -1.654
H 1.867 -0.504 0.876
H 2.092 1.111 0.201
H 0.697 0.366 -2.758
H 0.269 1.018 2.215
C -0.244 0.332 -2.212
H -1.842 -0.309 -0.148
SMILES: C[C@]12CC[C@@H]1SCO2

28
C10H16F2
H 1.215 -0.289 2.248
H 2.938 -0.957 -0.673
H 0.547 1.781 -1.425
H 1.139 -0.383 -2.937
C 0.512 0.055 1.485
H -2.242 0.560 0.519
C 2.056 -0.345 -0.847
C 0.878 -0.514 0.129
H -1.221 -2.068 -0.669
H -0.217 2.079 0.999
H -1.307 -0.078 2.674
H -2.168 -0.827 -1.490
H -1.105 1.665 -0.822
H -0.740 1.181 -2.466
H -0.719 -1.597 2.037
H 2.357 0.689 -0.988
C -1.903 -0.472 0.634
H 0.827 -1.598 0.288
C -0.097 -0.277 -1.039
C 0.525 1.557 1.597
H 1.033 -1.903 -2.012
C -1.401 -0.991 -0.729
F 1.750 2.044 1.252
C 1.049 -0.815 -1.942
F 0.316 1.915 2.897
C -0.880 -0.547 1.786
C -0.358 1.175 -1.443
H -2.786 -1.039 0.935
SMILES: C[C@]12CCC[C@H](C(F)F)[C@@H]1CC2

28
C10H16F2
C -2.224 -0.153 0.105
H -0.935 -1.027 1.649
F 3.058 -2.183 0.392
H 1.292 -0.051 1.882
H 1.454 1.949 -0.417
H -2.849 -0.542 -0.699
C -1.262 -1.242 0.632
C -0.243 -0.755 -0.426
H -2.848 0.375 0.825
H -0.752 1.285 1.578
H -0.198 1.653 -2.181
H 1.777 -0.514 -1.091
H -1.855 2.089 -1.769
C -0.433 1.582 0.575
H 1.444 2.372 1.285
F 1.411 -3.033 -0.765
H -1.585 -2.279 0.575
C -0.997 0.604 -0.461
H 2.750 0.297 0.970
H -0.444 -1.286 -1.359
H 1.248 -2.509 1.145
H -1.518 0.543 -2.554
H -0.858 2.572 0.396
C 1.256 -0.759 -0.159
C 1.090 1.633 0.565
C 1.706 -2.144 0.225
C -1.149 1.259 -1.819
C 1.664 0.261 0.900
SMILES: C[C@]12CCC[C@@H](C(F)F)[C@H]1CC2

28
C10H16F2
H 2.007 1.534 -1.631
C 1.260 1.437 -0.841
H 0.408 -1.825 -1.556
H -1.044 0.781 -2.217
H 3.227 -0.087 0.085
H -2.954 0.550 1.894
C -1.858 -0.276 -0.521
C -1.052 -0.240 -1.834
H 0.022 -1.407 0.708
C 1.047 -0.046 -0.545
F -2.048 -1.177 2.260
H -2.078 -1.316 -0.268
H -1.034 1.426 0.569
H 0.922 -0.558 -2.669
H 0.356 1.939 -1.181
H 1.630 1.978 0.029
C 2.264 -0.558 0.275
C -1.138 0.344 0.694
H -2.818 0.219 -0.686
H 2.367 -1.642 0.212
F -1.317 0.743 3.005
H 1.677 0.880 1.849
C 1.485 -0.152 1.565
C -1.942 0.147 1.951
H -1.589 -0.833 -2.576
C 0.402 -0.746 -1.727
H 1.584 -0.787 2.441
C 0.214 -0.328 0.714
SMILES: C[C@]12CCC[C@@H](C(F)F)[C@@H]1CC2